# Acidities of CSC(=O)CC(F)(F)F, calculated (gas phase, 298.15 K, ±0.5 kcal/mol)

ion formed: atom, deprotonation enthalpy (kcal/mol)
CSC(=O)[CH-]C(F)(F)F: C, 343.9